# Reaction energies (calculated, gas phase, 298.15 K, from a machine-learned potential, ±3 kJ/mol)

{"reaction": "Oc1cnc(C2CC2)cn1 + ClCl ⇌ Oc1cnc(C2CC2Cl)cn1 + Cl", "heat_of_reaction_kj_per_mol": -117.8}
{"reaction": "Oc1cnc(C2CC2)cn1 + O[N+](=O)[O-] ⇌ O=[N+]([O-])c1nc(O)cnc1C1CC1 + O", "heat_of_reaction_kj_per_mol": -103.5}
{"reaction": "Oc1cnc(C2CC2)cn1 + O[N+](=O)[O-] ⇌ O=[N+]([O-])c1nc(C2CC2)cnc1O + O", "heat_of_reaction_kj_per_mol": -114.9}
{"reaction": "Oc1cnc(C2CC2)cn1 + [H][H] ⇌ CC(C)c1cnc(O)cn1", "heat_of_reaction_kj_per_mol": -150.6}
{"reaction": "Oc1cnc(C2CC2)cn1 + ClCl ⇌ Oc1cnc(C2CC2)c(Cl)n1 + Cl", "heat_of_reaction_kj_per_mol": -123.3}
{"reaction": "Oc1cnc(C2CC2)cn1 + [H][H] ⇌ CCCc1cnc(O)cn1", "heat_of_reaction_kj_per_mol": -144.8}
{"reaction": "Oc1cnc(C2CC2)cn1 + ClCl ⇌ Oc1ncc(C2CC2)nc1Cl + Cl", "heat_of_reaction_kj_per_mol": -112.7}
{"reaction": "Oc1cnc(C2CC2)cn1 + ClCl ⇌ Oc1cnc(C2(Cl)CC2)cn1 + Cl", "heat_of_reaction_kj_per_mol": -116.5}
{"reaction": "Oc1cnc(Cl)cn1 + ClCl ⇌ Oc1ncc(Cl)nc1Cl + Cl", "heat_of_reaction_kj_per_mol": -117.1}
{"reaction": "Oc1cnc(Cl)cn1 + O[N+](=O)[O-] ⇌ O=[N+]([O-])c1nc(O)cnc1Cl + O", "heat_of_reaction_kj_per_mol": -87.7}
{"reaction": "Oc1cnc(Cl)cn1 + O[N+](=O)[O-] ⇌ O=[N+]([O-])c1nc(Cl)cnc1O + O", "heat_of_reaction_kj_per_mol": -106.0}
{"reaction": "Oc1cnc(Cl)cn1 + ClCl ⇌ Oc1cnc(Cl)c(Cl)n1 + Cl", "heat_of_reaction_kj_per_mol": -116.4}
{"reaction": "Oc1cnccn1 + ClCl ⇌ Oc1cncc(Cl)n1 + Cl", "heat_of_reaction_kj_per_mol": -123.5}
{"reaction": "Oc1cnccn1 + ClCl ⇌ Oc1cnc(Cl)cn1 + Cl", "heat_of_reaction_kj_per_mol": -120.6}
{"reaction": "Oc1cnccn1 + O[N+](=O)[O-] ⇌ O=[N+]([O-])c1nccnc1O + O", "heat_of_reaction_kj_per_mol": -110.2}
{"reaction": "Oc1cnccn1 + O[N+](=O)[O-] ⇌ O=[N+]([O-])c1cncc(O)n1 + O", "heat_of_reaction_kj_per_mol": -109.1}
{"reaction": "Sc1cnc(Br)cn1 + O[N+](=O)[O-] ⇌ O=[N+]([O-])c1nc(Br)cnc1S + O", "heat_of_reaction_kj_per_mol": -94.2}
{"reaction": "Sc1cnc(Br)cn1 + ClCl ⇌ Sc1cnc(Br)c(Cl)n1 + Cl", "heat_of_reaction_kj_per_mol": -116.5}
{"reaction": "Sc1cnc(Br)cn1 + ClCl ⇌ Sc1ncc(Br)nc1Cl + Cl", "heat_of_reaction_kj_per_mol": -123.9}
{"reaction": "Sc1cnc(Br)cn1 + Cl ⇌ Sc1cnc(Cl)cn1 + Br", "heat_of_reaction_kj_per_mol": 2.9}
{"reaction": "Sc1cnc(Br)cn1 + O[N+](=O)[O-] ⇌ O=[N+]([O-])c1nc(S)cnc1Br + O", "heat_of_reaction_kj_per_mol": -88.4}
{"reaction": "Sc1cnc(C2CC2)cn1 + [H][H] ⇌ CC(C)c1cnc(S)cn1", "heat_of_reaction_kj_per_mol": -149.7}
{"reaction": "Sc1cnc(C2CC2)cn1 + ClCl ⇌ Sc1ncc(C2CC2)nc1Cl + Cl", "heat_of_reaction_kj_per_mol": -128.2}
{"reaction": "Sc1cnc(C2CC2)cn1 + ClCl ⇌ Sc1cnc(C2(Cl)CC2)cn1 + Cl", "heat_of_reaction_kj_per_mol": -115.3}
{"reaction": "Sc1cnc(C2CC2)cn1 + O[N+](=O)[O-] ⇌ O=[N+]([O-])c1nc(C2CC2)cnc1S + O", "heat_of_reaction_kj_per_mol": -94.7}
{"reaction": "Sc1cnc(C2CC2)cn1 + ClCl ⇌ Sc1cnc(C2CC2Cl)cn1 + Cl", "heat_of_reaction_kj_per_mol": -117.0}
{"reaction": "Sc1cnc(C2CC2)cn1 + ClCl ⇌ Sc1cnc(C2CC2)c(Cl)n1 + Cl", "heat_of_reaction_kj_per_mol": -123.7}
{"reaction": "Sc1cnc(C2CC2)cn1 + O[N+](=O)[O-] ⇌ O=[N+]([O-])c1nc(S)cnc1C1CC1 + O", "heat_of_reaction_kj_per_mol": -103.4}
{"reaction": "Sc1cnc(C2CC2)cn1 + [H][H] ⇌ CCCc1cnc(S)cn1", "heat_of_reaction_kj_per_mol": -143.9}
{"reaction": "Sc1cnccn1 + O[N+](=O)[O-] ⇌ O=[N+]([O-])c1cnc(S)cn1 + O", "heat_of_reaction_kj_per_mol": -110.5}
{"reaction": "Sc1cnccn1 + ClCl ⇌ Sc1cncc(Cl)n1 + Cl", "heat_of_reaction_kj_per_mol": -124.1}
{"reaction": "Sc1cnccn1 + O[N+](=O)[O-] ⇌ O=[N+]([O-])c1nccnc1S + O", "heat_of_reaction_kj_per_mol": -98.7}
{"reaction": "Sc1cnccn1 + ClCl ⇌ Sc1nccnc1Cl + Cl", "heat_of_reaction_kj_per_mol": -126.3}
{"reaction": "c1ccc(-c2cnc(C3CC3)cn2)cc1 + [H][H] ⇌ CCCc1cnc(-c2ccccc2)cn1", "heat_of_reaction_kj_per_mol": -143.2}
{"reaction": "c1ccc(-c2cnc(C3CC3)cn2)cc1 + O[N+](=O)[O-] ⇌ O=[N+]([O-])c1ccccc1-c1cnc(C2CC2)cn1 + O", "heat_of_reaction_kj_per_mol": -107.3}
{"reaction": "c1ccc(-c2cnc(C3CC3)cn2)cc1 + ClCl ⇌ Clc1nc(C2CC2)cnc1-c1ccccc1 + Cl", "heat_of_reaction_kj_per_mol": -117.2}
{"reaction": "c1ccc(-c2cnc(C3CC3)cn2)cc1 + ClCl ⇌ Clc1ccc(-c2cnc(C3CC3)cn2)cc1 + Cl", "heat_of_reaction_kj_per_mol": -123.0}
{"reaction": "c1ccc(-c2cnc(C3CC3)cn2)cc1 + ClCl ⇌ ClC1CC1c1cnc(-c2ccccc2)cn1 + Cl", "heat_of_reaction_kj_per_mol": -117.3}
{"reaction": "c1ccc(-c2cnc(C3CC3)cn2)cc1 + O[N+](=O)[O-] ⇌ O=[N+]([O-])c1cccc(-c2cnc(C3CC3)cn2)c1 + O", "heat_of_reaction_kj_per_mol": -127.1}
{"reaction": "c1ccc(-c2cnc(C3CC3)cn2)cc1 + [H][H] ⇌ CC(C)c1cnc(-c2ccccc2)cn1", "heat_of_reaction_kj_per_mol": -148.9}
{"reaction": "c1ccc(-c2cnc(C3CC3)cn2)cc1 + ClCl ⇌ ClC1(c2cnc(-c3ccccc3)cn2)CC1 + Cl", "heat_of_reaction_kj_per_mol": -115.1}
{"reaction": "c1ccc(Cc2cnccn2)cc1 + ClCl ⇌ ClC(c1ccccc1)c1cnccn1 + Cl", "heat_of_reaction_kj_per_mol": -112.8}
{"reaction": "c1ccc(Cc2cnccn2)cc1 + O[N+](=O)[O-] ⇌ O=[N+]([O-])c1nccnc1Cc1ccccc1 + O", "heat_of_reaction_kj_per_mol": -109.2}
{"reaction": "c1ccc(Cc2cnccn2)cc1 + ClCl ⇌ Clc1ccc(Cc2cnccn2)cc1 + Cl", "heat_of_reaction_kj_per_mol": -123.1}
{"reaction": "c1ccc(Cc2cnccn2)cc1 + O[N+](=O)[O-] ⇌ O=[N+]([O-])c1cnc(Cc2ccccc2)cn1 + O", "heat_of_reaction_kj_per_mol": -112.4}
{"reaction": "c1ccc(Cc2cnccn2)cc1 + ClCl ⇌ Clc1cncc(Cc2ccccc2)n1 + Cl", "heat_of_reaction_kj_per_mol": -126.7}